Conformers (computed, isolated molecules, atoms numbered as in the SMILES, hydrogens last, ±0.1 kcal/mol):

C#C[C@@]1(NC(=O)[C@@]23CCCCC[C@H]2CCOC3)NCCCO1:

conformer  shape                                                                                                                                                                                                                  energy above the lowest (kcal/mol)
1          C2-C3-N4-C5 68°; C3-N4-C5-O6 -1°; N4-C5-C7-C8 142°; C2 on C3 axial; N4 on C3 equatorial; C5 on C7 axial; C8 on C7 equatorial; C12 on C13 equatorial; hydrogen bond N4-H···O16 1.92 Å; hydrogen bond N18-H···O6 2.17 Å  0.00
2          C2-C3-N4-C5 67°; C3-N4-C5-O6 1°; N4-C5-C7-C8 151°; C2 on C3 axial; N4 on C3 equatorial; C5 on C7 axial; C8 on C7 equatorial; C12 on C13 equatorial; hydrogen bond N4-H···O16 1.96 Å; hydrogen bond N18-H···O6 2.17 Å   0.38
3          C2-C3-N4-C5 64°; C3-N4-C5-O6 3°; N4-C5-C7-C8 41°; C2 on C3 axial; N4 on C3 equatorial; C5 on C7 axial; C8 on C7 equatorial; C12 on C13 equatorial; hydrogen bond N18-H···O6 2.21 Å                                     2.15
4          C2-C3-N4-C5 -54°; C3-N4-C5-O6 9°; N4-C5-C7-C8 166°; C2 on C3 axial; N4 on C3 equatorial; C5 on C7 axial; C8 on C7 equatorial; C12 on C13 equatorial; hydrogen bond N4-H···O16 2.00 Å                                   2.99

C#C[C@@]1(NC(=O)[C@@H]2C[C@@H](C)N[C@@H](S)S2)C[C@H](C(F)(F)F)CCN1:

conformer  shape                                                                                                                                                                                                                                                      energy above the lowest (kcal/mol)
1          C2-C3-N4-C5 -172°; C3-N4-C5-O6 -4°; N4-C5-C7-C8 145°; N11-C12-S13-H35 79°; C15-C16-C17-F18 59°; C2 on C3 axial; N4 on C3 equatorial; C17 on C16 equatorial; C5 on C7 axial; C10 on C9 equatorial; S13 on C12 equatorial; hydrogen bond N23-H···O6 2.15 Å   0.00
2          C2-C3-N4-C5 -177°; C3-N4-C5-O6 5°; N4-C5-C7-C8 -142°; N11-C12-S13-H35 -58°; C15-C16-C17-F18 59°; C2 on C3 axial; N4 on C3 equatorial; C17 on C16 equatorial; C5 on C7 axial; C10 on C9 equatorial; S13 on C12 equatorial; hydrogen bond N23-H···O6 2.15 Å  2.18
3          C2-C3-N4-C5 -66°; C3-N4-C5-O6 -6°; N4-C5-C7-C8 144°; N11-C12-S13-H35 79°; C15-C16-C17-F18 -178°; hydrogen bond N23-H···O6 2.16 Å                                                                                                                           4.04
4          C2-C3-N4-C5 -173°; C3-N4-C5-O6 -3°; N4-C5-C7-C8 168°; N11-C12-S13-H35 -55°; C15-C16-C17-F18 178°; hydrogen bond N23-H···O6 2.16 Å                                                                                                                          5.75
5          C2-C3-N4-C5 -174°; C3-N4-C5-O6 -2°; N4-C5-C7-C8 94°; N11-C12-S13-H35 161°; C15-C16-C17-F18 59°; hydrogen bond N23-H···O6 2.15 Å                                                                                                                            6.52

C#C[C@@]1(NC(=O)[C@@H]2C[C@@H](C)N[C@H](S)S2)C[C@H](C(F)(F)F)CCN1:

conformer  shape                                                                                                                                                                                                                                                       energy above the lowest (kcal/mol)
1          C2-C3-N4-C5 50°; C3-N4-C5-O6 12°; N4-C5-C7-C8 143°; N11-C12-S13-H35 61°; C15-C16-C17-F18 -62°                                                                                                                                                               0.00
2          C2-C3-N4-C5 54°; C3-N4-C5-O6 8°; N4-C5-C7-C8 139°; N11-C12-S13-H35 -158°; C15-C16-C17-F18 -61°                                                                                                                                                              1.49
3          C2-C3-N4-C5 -174°; C3-N4-C5-O6 -1°; N4-C5-C7-C8 167°; N11-C12-S13-H35 -55°; C15-C16-C17-F18 177°; C2 on C3 axial; N4 on C3 equatorial; C17 on C16 equatorial; C5 on C7 equatorial; C10 on C9 axial; S13 on C12 equatorial; hydrogen bond N23-H···O6 2.17 Å  3.04
4          C2-C3-N4-C5 -174°; C3-N4-C5-O6 1°; N4-C5-C7-C8 177°; N11-C12-S13-H35 59°; C15-C16-C17-F18 -63°; hydrogen bond N23-H···O6 2.16 Å                                                                                                                             5.42
5          C2-C3-N4-C5 62°; C3-N4-C5-O6 12°; N4-C5-C7-C8 94°; N11-C12-S13-H35 57°; C15-C16-C17-F18 59°                                                                                                                                                                 5.54

C#C[C@@]1(NC(=O)[C@@H]2C[C@H](C)N[C@H](S)S2)C[C@@H](C(F)(F)F)CCN1:

conformer  shape                                                                                                                                                                                                                           energy above the lowest (kcal/mol)
1          C2-C3-N4-C5 174°; C3-N4-C5-O6 6°; N4-C5-C7-C8 176°; N11-C12-S13-H35 -162°; C15-C16-C17-F18 -178°; C2 on C3 equatorial; N4 on C3 axial; C17 on C16 equatorial; C5 on C7 equatorial; C10 on C9 equatorial; S13 on C12 equatorial  0.00
2          C2-C3-N4-C5 61°; C3-N4-C5-O6 -5°; N4-C5-C7-C8 83°; N11-C12-S13-H35 -164°; C15-C16-C17-F18 -164°; C2 on C3 axial; N4 on C3 equatorial; C17 on C16 axial; C5 on C7 equatorial; C10 on C9 equatorial; S13 on C12 equatorial        0.97
3          C2-C3-N4-C5 64°; C3-N4-C5-O6 14°; N4-C5-C7-C8 92°; N11-C12-S13-H35 58°; C15-C16-C17-F18 -43°; C2 on C3 axial; N4 on C3 equatorial; C17 on C16 axial; C5 on C7 equatorial; C10 on C9 equatorial; S13 on C12 equatorial           2.21
4          C2-C3-N4-C5 63°; C3-N4-C5-O6 16°; N4-C5-C7-C8 -178°; N11-C12-S13-H35 53°; C15-C16-C17-F18 -162°; C2 on C3 axial; N4 on C3 equatorial; C17 on C16 axial; C5 on C7 equatorial; C10 on C9 equatorial; S13 on C12 equatorial        2.61
5          C2-C3-N4-C5 58°; C3-N4-C5-O6 1°; N4-C5-C7-C8 88°; N11-C12-S13-H35 57°; C15-C16-C17-F18 -57°                                                                                                                                     3.13

C#C[C@@]1(NC(=O)CN)[C@@H](F)C[C@@H]2CCC[C@@H]3CCC[C@@H](NO)[C@]321:

conformer  shape                                                                                                                         energy above the lowest (kcal/mol)
1          C2-C3-N4-C5 138°; C3-N4-C5-O6 10°; N4-C5-C7-N8 16°; C5-C7-N8-H28 -154°; C19-C20-N21-O22 -65°; hydrogen bond N4-H···N8 2.07 Å  0.00
2          C2-C3-N4-C5 139°; C3-N4-C5-O6 10°; N4-C5-C7-N8 165°; C5-C7-N8-H28 47°; C19-C20-N21-O22 -65°                                   2.54
3          C2-C3-N4-C5 54°; C3-N4-C5-O6 11°; N4-C5-C7-N8 -13°; C5-C7-N8-H28 -86°; C19-C20-N21-O22 49°; hydrogen bond N4-H···N8 2.15 Å    2.91
4          C2-C3-N4-C5 143°; C3-N4-C5-O6 12°; N4-C5-C7-N8 166°; C5-C7-N8-H28 48°; C19-C20-N21-O22 -141°                                  3.16
5          C2-C3-N4-C5 54°; C3-N4-C5-O6 12°; N4-C5-C7-N8 -14°; C5-C7-N8-H28 -87°; C19-C20-N21-O22 -63°; hydrogen bond N4-H···N8 2.16 Å   3.60

C#C[C@@]1(NC(=O)CN)[C@@H](F)C[C@@H]2CCC[C@H]3CCC[C@H](NO)[C@]321:

conformer  shape                                                                                                                                                                                                                                                                                         energy above the lowest (kcal/mol)
1          C2-C3-N4-C5 139°; C3-N4-C5-O6 12°; N4-C5-C7-N8 16°; C5-C7-N8-H28 85°; C19-C20-N21-O22 158°; C11 on C12 axial; C17 on C16 equatorial; C20 on C23 axial; C3 on C23 equatorial; C15 on C16 axial; N21 on C20 equatorial; C3 on C23 axial; C12 on C23 equatorial; hydrogen bond N4-H···N8 2.10 Å  0.00
2          C2-C3-N4-C5 134°; C3-N4-C5-O6 5°; N4-C5-C7-N8 13°; C5-C7-N8-H28 84°; C19-C20-N21-O22 64°; hydrogen bond N4-H···N8 2.12 Å                                                                                                                                                                      1.73
3          C2-C3-N4-C5 145°; C3-N4-C5-O6 3°; N4-C5-C7-N8 -14°; C5-C7-N8-H28 154°; C19-C20-N21-O22 65°; hydrogen bond N4-H···N8 2.06 Å                                                                                                                                                                    2.18
4          C2-C3-N4-C5 133°; C3-N4-C5-O6 -3°; N4-C5-C7-N8 6°; C5-C7-N8-H28 -61°; C19-C20-N21-O22 -85°; hydrogen bond N4-H···O22 2.14 Å                                                                                                                                                                   6.61
5          C2-C3-N4-C5 138°; C3-N4-C5-O6 13°; N4-C5-C7-N8 76°; C5-C7-N8-H28 -180°; C19-C20-N21-O22 -50°; C11 on C12 axial; C17 on C16 equatorial; C20 on C23 axial; C3 on C23 equatorial; C15 on C16 axial; N21 on C20 equatorial; C3 on C23 axial; C12 on C23 equatorial                                9.11